Conformers (calculated, isolated molecules, atoms numbered as in the SMILES, hydrogens last, ±0.4 kJ/mol)

CO[C@@H]1[C@@H](S(C)(=O)=O)CCN1C:

| conformer | shape | relative energy (kJ/mol) |
| --- | --- | --- |
| 1 | C1-O2-C3-C4 -84°; C3-C4-S5-C6 57° | 0.0 |
| 2 | C1-O2-C3-C4 -83°; C3-C4-S5-C6 180° | 5.8 |
| 3 | C1-O2-C3-C4 -85°; C3-C4-S5-C6 -174° | 7.3 |
| 4 | C1-O2-C3-C4 -144°; C3-C4-S5-C6 -64° | 12.2 |

CO[C@@H]1[C@H](S(C)(=O)=O)CCN1C:

| conformer | shape | relative energy (kJ/mol) |
| --- | --- | --- |
| 1 | C1-O2-C3-C4 -129°; C3-C4-S5-C6 -76° | 0.0 |
| 2 | C1-O2-C3-C4 -86°; C3-C4-S5-C6 -49° | 1.1 |
| 3 | C1-O2-C3-C4 -180°; C3-C4-S5-C6 -72° | 3.3 |
| 4 | C1-O2-C3-C4 -112°; C3-C4-S5-C6 167° | 7.2 |

NCc1cccc(C(F)(F)F)c1:

| conformer | shape | relative energy (kJ/mol) |
| --- | --- | --- |
| 1 | H13-N1-C2-C3 174°; N1-C2-C3-C4 -40°; C6-C7-C8-F9 93° | 0.0 |
| 2 | H13-N1-C2-C3 -173°; N1-C2-C3-C4 40°; C6-C7-C8-F9 99° | 0.0 |
| 3 | H13-N1-C2-C3 -58°; N1-C2-C3-C4 89°; C6-C7-C8-F9 92° | 1.6 |

CSCN(CSc1ccc2ccccc2c1)c1nnc(N(C)C)o1:

| conformer | shape | relative energy (kJ/mol) |
| --- | --- | --- |
| 1 | C1-S2-C3-N4 -161°; S2-C3-N4-C5 73°; C3-N4-C5-S6 68°; N4-C5-S6-C7 81°; C5-S6-C7-C8 78° | 0.0 |
| 2 | C1-S2-C3-N4 -63°; S2-C3-N4-C5 -65°; C3-N4-C5-S6 101°; N4-C5-S6-C7 58°; C5-S6-C7-C8 55° | 10.5 |
| 3 | C1-S2-C3-N4 65°; S2-C3-N4-C5 67°; C3-N4-C5-S6 110°; N4-C5-S6-C7 -61°; C5-S6-C7-C8 93° | 12.6 |
| 4 | C1-S2-C3-N4 -67°; S2-C3-N4-C5 120°; C3-N4-C5-S6 93°; N4-C5-S6-C7 -60°; C5-S6-C7-C8 91° | 15.4 |
| 5 | C1-S2-C3-N4 -63°; S2-C3-N4-C5 103°; C3-N4-C5-S6 105°; N4-C5-S6-C7 -63°; C5-S6-C7-C8 89° | 18.3 |

CO[C@@]1(C[C@H](C)c2c[nH]nc2S)NCCO1:

| conformer | shape | relative energy (kJ/mol) |
| --- | --- | --- |
| 1 | C1-O2-C3-C4 171°; O2-C3-C4-C5 52°; C3-C4-C5-C6 -172°; C4-C5-C7-C8 78°; N10-C11-S12-H28 -147° | 0.0 |
| 2 | C1-O2-C3-C4 65°; O2-C3-C4-C5 46°; C3-C4-C5-C6 178°; C4-C5-C7-C8 -127°; N10-C11-S12-H28 112° | 4.2 |
| 3 | C1-O2-C3-C4 -178°; O2-C3-C4-C5 59°; C3-C4-C5-C6 -170°; C4-C5-C7-C8 -119°; N10-C11-S12-H28 3° | 4.4 |
| 4 | C1-O2-C3-C4 174°; O2-C3-C4-C5 -69°; C3-C4-C5-C6 -169°; C4-C5-C7-C8 77°; N10-C11-S12-H28 -142° | 7.7 |
| 5 | C1-O2-C3-C4 -176°; O2-C3-C4-C5 63°; C3-C4-C5-C6 -87°; C4-C5-C7-C8 100°; N10-C11-S12-H28 -16° | 8.3 |

C=CCCSCO:

| conformer | shape | relative energy (kJ/mol) |
| --- | --- | --- |
| 1 | C1-C2-C3-C4 -117°; C2-C3-C4-S5 180°; C3-C4-S5-C6 75°; C4-S5-C6-O7 63°; S5-C6-O7-H17 54° | 0.0 |
| 2 | C1-C2-C3-C4 -114°; C2-C3-C4-S5 -176°; C3-C4-S5-C6 -73°; C4-S5-C6-O7 -63°; S5-C6-O7-H17 -53° | 0.3 |
| 3 | C1-C2-C3-C4 121°; C2-C3-C4-S5 66°; C3-C4-S5-C6 79°; C4-S5-C6-O7 65°; S5-C6-O7-H17 53° | 0.7 |
| 4 | C1-C2-C3-C4 -117°; C2-C3-C4-S5 69°; C3-C4-S5-C6 -92°; C4-S5-C6-O7 -64°; S5-C6-O7-H17 -53° | 0.8 |
| 5 | C1-C2-C3-C4 131°; C2-C3-C4-S5 -57°; C3-C4-S5-C6 -64°; C4-S5-C6-O7 75°; S5-C6-O7-H17 38° | 1.5 |